Computed proton affinities (isolated molecules, 298.15 K, machine-learned potential, ±0.4 kcal/mol)

N#CC1=CCCC1

ion formed	atom	proton affinity (kcal/mol)
[NH+]#CC1=CCCC1	N	195.2

N#CC1C=CCC1

ion formed	atom	proton affinity (kcal/mol)
[NH+]#CC1C=CCC1	N	193.6

N#CCC1=CCCC1

ion formed	atom	proton affinity (kcal/mol)
[NH+]#CCC1=CCCC1	N	191.8